**Acidities, calculated (isolated molecules, 298.15 K, machine-learned potential, ±0.5 kcal/mol)**

**NC1COC(C=O)C1**

ion formed: atom, deprotonation enthalpy (kcal/mol)
- NC1CO[C-](C=O)C1: C, 365.5
- [NH-]C1COC(C=O)C1: N, 383.9

**CC(=O)Nc1cnccc1N**

- CC(=O)[N-]c1cnccc1N: N, 341.9
- CC(=O)Nc1cnccc1[NH-]: N, 346.8
- [CH2-]C(=O)Nc1cnccc1N: C, 360.8

**CC(=O)c1cccc2cc(C#N)[nH]c12**

- CC(=O)c1cccc2cc(C#N)[n-]c12: N, 331.2
- [CH2-]C(=O)c1cccc2cc(C#N)[nH]c12: C, 348.2

**FC1CCNCC1**

- FC1CC[N-]CC1: N, 384.4

**C#CC(C)CCCN**

- [C-]#CC(C)CCCN: C, 374.8
- C#CC(C)CCC[NH-]: N, 392.0

**C=CCC1C=CCCC1C=O**

- C=CCC1C=CCC[C-]1C=O: C, 359.4

**Nc1ccc2cc(-c3ccccc3)oc2c1**

- [NH-]c1ccc2cc(-c3ccccc3)oc2c1: N, 358.4

**CP(C)c1cc[nH]n1**

- CP(C)c1cc[n-]n1: N, 347.1

**C#CNC(NC(C)=O)C(=O)O**

- C#CNC(NC(C)=O)C(=O)[O-]: O, 328.0
- C#CNC([N-]C(C)=O)C(=O)O: N, 332.8
- C#C[N-]C(NC(C)=O)C(=O)O: N, 339.6
- C#CN[C-](NC(C)=O)C(=O)O: C, 358.2
- [C-]#CNC(NC(C)=O)C(=O)O: C, 365.7

**NCc1cccnc1Cl**

- [NH-]Cc1cccnc1Cl: N, 381.6

**O=CN1CCC(S)OC1**

- O=CN1CCC([S-])OC1: S, 338.2